Geometry and vibrations of O=C(O)C[C@@H]1C(=O)NC(=O)[C@@H]1c1ccco1, C10H9NO5 (calculated, isolated molecules, Å, at the energy minimum)

Vibrational wavenumbers, cm⁻¹: 32, 45, 57, 66, 96, 113, 141, 162, 235, 295, 306, 341, 418, 463, 518, 563, 606, 608, 622, 633, 648, 657, 664, 713, 746, 756, 810, 828, 866, 883, 897, 904, 929, 949, 968, 1026, 1042, 1100, 1145, 1171, 1181, 1186, 1212, 1223, 1237, 1277, 1279, 1317, 1326, 1353, 1368, 1378, 1421, 1439, 1469, 1549, 1647, 1805, 1810, 1848, 3060, 3070, 3115, 3130, 3262, 3272, 3295, 3626, 3771
Zero-point energy: 490 kJ/mol
Entropy at 298.15 K (vibrations below 60 cm^-1 counted as 60): 495.1 J/(mol K)
Rotational constants (GHz): 0.649, 0.538, 0.378

25
C10H9NO5
H -0.7278 -1.4150 -0.5262
O -0.0914 -2.3442 2.5197
C -2.3964 1.3412 -0.7343
C 1.1008 -1.4379 -1.5979
H 0.3352 -2.7391 -0.1118
C 0.7834 0.6517 0.7458
H -0.1865 -0.0662 3.8313
O 2.1366 -0.8271 -1.6697
O 0.5139 -2.0083 -2.6641
C -0.2983 1.7744 -1.3480
H 0.5718 2.1030 -1.8879
H -2.0668 2.3666 -2.6178
H -3.4484 1.2067 -0.5669
O -1.5740 0.8610 0.2400
H 1.0813 -1.8218 -3.4227
O 0.4933 2.1767 2.6476
C 0.4790 1.0669 2.1875
H 1.7161 1.1094 0.4278
N 0.1470 -0.0843 2.8812
C 0.8929 -0.8881 0.8194
C -0.2961 1.1385 -0.1516
H 1.9486 -1.1490 0.9218
C 0.3147 -1.6723 -0.3394
C 0.2451 -1.2507 2.1446
C -1.6741 1.9078 -1.7285